Calculated geometry (isolated molecules, Å, at the energy minimum)

27
C9H16OSi
C 0.5266 2.4064 -1.1556
H 0.1087 -1.9542 -2.0298
H 1.3731 2.7300 -1.7506
H -2.4577 -2.0289 3.2790
H 1.9712 1.1648 0.9364
H -1.5415 0.7972 -0.3938
H -0.3512 4.3135 -1.1713
H 0.5891 0.3605 -1.6684
H -2.2426 -1.7403 -1.6077
C 2.7074 -0.4684 -0.3305
C -1.7529 -1.2197 1.4658
C -0.6496 -0.9604 0.4839
C 0.5687 0.9571 -0.7501
H -0.9730 -3.4946 -0.5436
H -2.7338 -0.8444 1.1864
C 1.8779 0.7005 -0.0421
O 3.0512 0.8204 -0.8473
H 2.3689 -1.1793 -1.0748
Si -0.9422 -2.0919 -0.9986
H -1.2817 3.0239 -0.2410
C -0.4192 3.2888 -0.8361
H 0.2977 -1.2536 0.9461
C -1.6156 -1.8694 2.6220
H -0.5953 1.1171 1.0430
H 3.3831 -0.8511 0.4237
C -0.6119 0.5330 0.1176
H -0.6554 -2.2570 2.9375

Structure: C=C[C@@H]([SiH3])C[C@@H](C=C)[C@H]1CO1

13
C3H6BrO2P
H -0.7424 -1.8843 0.5770
C 0.7824 0.8064 1.0596
C -0.9121 -1.6800 -0.4750
Br -2.6149 -0.7326 -0.5788
C 0.4072 0.8508 -0.3920
H -1.0589 -2.6120 -1.0127
H 1.0532 1.5522 -0.9177
P 0.5533 -0.8190 -1.1658
O 0.7870 -0.1854 1.7440
H 1.2924 1.9028 2.4792
H -0.6145 1.2299 -0.4609
O 1.0976 2.0226 1.5405
H -0.0303 -0.4513 -2.3974

Structure: O=C(O)C[P@@H]CBr

22
C7H11NO3
H -1.1192 -2.0629 -3.2912
C 0.2442 2.9609 1.2045
C -0.6360 -1.1039 -3.4557
H -0.5843 3.0730 0.5168
O 0.7015 -2.7778 1.3507
H -0.8532 0.3197 2.6419
H 1.6207 -1.2491 -0.2563
C 0.4500 1.8133 1.8476
H -0.2392 -1.6904 2.7864
H 1.2767 0.4827 -0.3545
O 0.3048 -0.8410 -2.4068
N 0.3230 -0.5364 1.1878
C 0.2531 -1.7459 1.8050
O -1.4050 -0.8968 -0.9485
H -1.3911 -0.3233 -3.4889
C 0.8430 -0.4962 -0.1513
H -1.2516 0.8296 1.0034
C -0.4243 0.6084 1.6812
H 1.2877 1.7103 2.5280
H -0.0554 -1.1177 -4.3702
H 0.8867 3.8159 1.3540
C -0.2323 -0.7723 -1.1839

Structure: C=CCN(C=O)CC(=O)OC